Computed bonds broken and formed (gas phase, 298.15 K, bond dissociation enthalpies in kJ/mol, machine-learned potential, ±2 kJ/mol)

CS(=O)(=O)CCCCCBr + hydrogen bromide (Br) → BrCBr + CCCCS(C)(=O)=O
Broken: C-C in CS(=O)(=O)CCCCCBr 376.7, Br-H in hydrogen bromide (Br) 364.7
Formed: C-Br in BrCBr 274.0, C-H in CCCCS(C)(=O)=O 425.7
ΔH = 741.4 - 699.7 = 41.7 kJ/mol

CS(=O)(=O)CCCCCC#N + hydrogen chloride (Cl) → N#CCCCl + CCCS(C)(=O)=O
Broken: C-C in CS(=O)(=O)CCCCCC#N 379.8, Cl-H in hydrogen chloride (Cl) 431.1
Formed: C-Cl in N#CCCCl 351.6, C-H in CCCS(C)(=O)=O 426.1
ΔH = 810.9 - 777.7 = 33.2 kJ/mol

CS(=O)(=O)CCCCCC1CC1 + ammonia (N) → CS(=O)(=O)CCN + CCCC1CC1
Broken: C-C in CS(=O)(=O)CCCCCC1CC1 368.3, N-H in ammonia (N) 448.6
Formed: C-N in CS(=O)(=O)CCN 357.5, C-H in CCCC1CC1 424.1
ΔH = 816.9 - 781.6 = 35.3 kJ/mol